Geometry, computed (isolated molecules, Å, at the energy minimum)

**CN(C)[C@H]1CC[C@H](Br)c2ccccc21, C12H16BrN**

30
CN(C)[C@H]1CC[C@H](Br)c2ccccc21 C12H16BrN
C 0.94 -1.11 1.19
C -1.07 0.96 0.94
H -3.35 1.24 -2.17
C -2.87 2.06 -0.24
H 0.95 -3.05 -1.60
H 1.24 1.08 -1.23
C 1.14 0.23 1.86
H 1.91 -1.58 0.99
H -0.43 -1.98 -0.20
H -0.05 1.90 2.56
H 1.71 0.12 2.78
C -1.74 0.19 -1.24
H 1.71 0.91 1.21
H 2.64 0.11 -0.73
C -2.05 1.96 0.87
H -1.59 -0.50 -2.06
C -0.18 0.91 2.14
C -0.90 0.07 -0.12
H -3.63 2.83 -0.29
Br -1.12 -0.05 3.60
C 1.80 0.17 -1.43
C 0.13 -1.05 -0.12
H -2.16 2.64 1.70
H 2.07 -2.14 -2.63
C 1.63 -2.20 -1.63
N 0.91 -0.98 -1.36
H 2.20 0.23 -2.44
H 0.42 -1.77 1.89
H 2.46 -2.40 -0.92
C -2.71 1.17 -1.30

Rotational constants (GHz): 0.711, 0.415, 0.296

**CN(C)[C@H]1CC[C@@H](Br)c2ccccc21, C12H16BrN**

30
CN(C)[C@H]1CC[C@@H](Br)c2ccccc21 C12H16BrN
C -1.63 1.67 -0.75
H -0.16 -2.58 2.29
C -1.76 0.38 0.04
H -1.57 -3.65 0.65
C 0.86 1.46 -0.45
H -2.47 2.34 -0.56
H -2.68 -2.28 0.55
H 1.74 -1.80 -0.44
H -2.73 -0.07 -0.14
H 2.23 3.10 -0.56
Br -0.47 3.17 1.40
C 2.14 2.02 -0.54
H -1.60 1.45 -1.82
H 3.99 -0.80 -0.61
H 4.25 1.67 -0.67
C 0.71 0.07 -0.41
H -1.85 -2.87 -0.91
H -0.17 3.24 -1.03
H -1.28 -1.21 2.33
H -0.87 -0.91 -1.40
C 3.12 -0.16 -0.57
C -0.65 -0.60 -0.37
C 3.26 1.22 -0.60
C -0.39 -1.63 1.82
H 0.45 -0.95 1.99
C -0.33 2.37 -0.41
H -1.69 0.60 1.10
C 1.86 -0.73 -0.48
C -1.74 -2.69 0.16
N -0.59 -1.84 0.40

Rotational constants (GHz): 0.662, 0.440, 0.314

**CC(C)(C)C(=O)C(=O)S, C6H10O2S**

19
CC(C)(C)C(=O)C(=O)S C6H10O2S
H 1.51 1.15 -1.56
C -0.39 1.56 0.41
H -2.05 0.16 -1.28
C -1.00 0.19 -1.59
C 1.39 0.32 -0.87
S 0.21 -2.51 2.77
H -1.42 1.54 0.78
C 0.54 -1.07 1.80
H -0.80 -0.70 -2.18
O -1.09 -1.80 0.22
H -0.72 -2.98 1.93
O 1.35 -0.25 2.14
C -0.07 0.29 -0.39
H 2.08 0.45 -0.04
C -0.30 -0.93 0.49
H -0.30 2.42 -0.26
H 1.64 -0.60 -1.40
H 0.28 1.70 1.24
H -0.86 1.07 -2.22

Rotational constants (GHz): 2.432, 0.931, 0.791